Effects of one substituent, calculated (gas phase, 298.15 K, ±0.5 kcal/mol)

**Bond dissociation enthalpy**

{"substituent": "H", "molecule": "COCCC(C)=O", "product": "C[O] + [CH2]CC(C)=O", "bond_dissociation_enthalpy_kcal_per_mol": 85.7}
{"substituent": "carboxymethyl", "molecule": "CC(=O)CCOCCC(=O)O", "product": "[CH2]CC(C)=O + [O]CCC(=O)O", "bond_dissociation_enthalpy_kcal_per_mol": 87.2}
{"substituent": "4-(trifluoromethyl)phenyl", "molecule": "CC(=O)CCOCc1ccc(C(F)(F)F)cc1", "product": "[CH2]CC(C)=O + [O]Cc1ccc(C(F)(F)F)cc1", "bond_dissociation_enthalpy_kcal_per_mol": 87.1}
{"substituent": "fluoromethyl", "molecule": "CC(=O)CCOCCF", "product": "[CH2]CC(C)=O + [O]CCF", "bond_dissociation_enthalpy_kcal_per_mol": 86.4}
{"substituent": "trifluoromethyl", "molecule": "CC(=O)CCOCC(F)(F)F", "product": "[CH2]CC(C)=O + [O]CC(F)(F)F", "bond_dissociation_enthalpy_kcal_per_mol": 87.3}
{"substituent": "difluoromethyl", "molecule": "CC(=O)CCOCC(F)F", "product": "[CH2]CC(C)=O + [O]CC(F)F", "bond_dissociation_enthalpy_kcal_per_mol": 86.6}

{"substituent": "carbamoyl", "molecule": "NC(=O)C1CCCCN1", "product": "NC(=O)C1[CH]CCCN1 + [H]", "bond_dissociation_enthalpy_kcal_per_mol": 100.2}
{"substituent": "methyl", "molecule": "CC1CCCCN1", "product": "CC1[CH]CCCN1 + [H]", "bond_dissociation_enthalpy_kcal_per_mol": 100.7}
{"substituent": "isopropyl", "molecule": "CC(C)C1CCCCN1", "product": "CC(C)C1[CH]CCCN1 + [H]", "bond_dissociation_enthalpy_kcal_per_mol": 100.0}
{"substituent": "acetoxy", "molecule": "CC(=O)OC1CCCCN1", "product": "CC(=O)OC1[CH]CCCN1 + [H]", "bond_dissociation_enthalpy_kcal_per_mol": 101.0}
{"substituent": "amino", "molecule": "NC1CCCCN1", "product": "NC1[CH]CCCN1 + [H]", "bond_dissociation_enthalpy_kcal_per_mol": 100.9}
{"substituent": "cyano", "molecule": "N#CC1CCCCN1", "product": "N#CC1[CH]CCCN1 + [H]", "bond_dissociation_enthalpy_kcal_per_mol": 101.5}
{"substituent": "ethynyl", "molecule": "C#CC1CCCCN1", "product": "C#CC1[CH]CCCN1 + [H]", "bond_dissociation_enthalpy_kcal_per_mol": 101.2}
{"substituent": "methoxycarbonyl", "molecule": "COC(=O)C1CCCCN1", "product": "COC(=O)C1[CH]CCCN1 + [H]", "bond_dissociation_enthalpy_kcal_per_mol": 100.8}

**Hydrolysis of the C(=O)-N bond with O**

{"substituent": "methyl", "molecule": "CCC(=O)NCC(F)(F)F", "product": "CCC(=O)O + NCC(F)(F)F", "reaction_enthalpy_kcal_per_mol": 2.9}
{"substituent": "H", "molecule": "CC(=O)NCC(F)(F)F", "product": "CC(=O)O + NCC(F)(F)F", "reaction_enthalpy_kcal_per_mol": 3.1}
{"substituent": "2-thienyl", "molecule": "O=C(Cc1cccs1)NCC(F)(F)F", "product": "NCC(F)(F)F + O=C(O)Cc1cccs1", "reaction_enthalpy_kcal_per_mol": 6.2}
{"substituent": "benzyl", "molecule": "O=C(CCc1ccccc1)NCC(F)(F)F", "product": "NCC(F)(F)F + O=C(O)CCc1ccccc1", "reaction_enthalpy_kcal_per_mol": 4.4}
{"substituent": "methoxycarbonyl", "molecule": "COC(=O)CC(=O)NCC(F)(F)F", "product": "COC(=O)CC(=O)O + NCC(F)(F)F", "reaction_enthalpy_kcal_per_mol": 6.4}
{"substituent": "mercapto", "molecule": "O=C(CS)NCC(F)(F)F", "product": "NCC(F)(F)F + O=C(O)CS", "reaction_enthalpy_kcal_per_mol": 6.0}
{"substituent": "methylsulfonyl", "molecule": "CS(=O)(=O)CC(=O)NCC(F)(F)F", "product": "CS(=O)(=O)CC(=O)O + NCC(F)(F)F", "reaction_enthalpy_kcal_per_mol": 7.7}
{"substituent": "propynyl", "molecule": "CC#CCC(=O)NCC(F)(F)F", "product": "CC#CCC(=O)O + NCC(F)(F)F", "reaction_enthalpy_kcal_per_mol": 6.9}